# Calculated bond dissociation enthalpies (gas phase, 298.15 K, some bonds left out, from a machine-learned potential, ±1.8 kJ/mol)

## [O-][O+]=Cc1ccc(F)cc1

{"bond": "C-H", "radicals_formed": "[O-][O+]=[C]c1ccc(F)cc1 + [H]", "bond_dissociation_enthalpy_kj_per_mol": 455.7}
{"bond": "C-H", "radicals_formed": "[O-][O+]=Cc1[c]cc(F)cc1 + [H]", "bond_dissociation_enthalpy_kj_per_mol": 474.2}
{"bond": "C-H", "radicals_formed": "[O-][O+]=Cc1c[c]c(F)cc1 + [H]", "bond_dissociation_enthalpy_kj_per_mol": 483.3}
{"bond": "C-F", "radicals_formed": "[O-][O+]=Cc1cc[c]cc1 + [F]", "bond_dissociation_enthalpy_kj_per_mol": 530.1}

## BrCC1CCC1

{"bond": "C-Br", "radicals_formed": "[Br] + [CH2]C1CCC1", "bond_dissociation_enthalpy_kj_per_mol": 297.0}
{"bond": "C-C", "radicals_formed": "[CH2]Br + [CH]1CCC1", "bond_dissociation_enthalpy_kj_per_mol": 382.5}
{"bond": "C-H", "radicals_formed": "BrC[C]1CCC1 + [H]", "bond_dissociation_enthalpy_kj_per_mol": 396.7}
{"bond": "C-H", "radicals_formed": "Br[CH]C1CCC1 + [H]", "bond_dissociation_enthalpy_kj_per_mol": 409.1}
{"bond": "C-H", "radicals_formed": "BrCC1C[CH]C1 + [H]", "bond_dissociation_enthalpy_kj_per_mol": 418.7}
{"bond": "C-H", "radicals_formed": "BrCC1[CH]CC1 + [H]", "bond_dissociation_enthalpy_kj_per_mol": 421.5}

## BrCC1CO1

{"bond": "C-Br", "radicals_formed": "[Br] + [CH2]C1CO1", "bond_dissociation_enthalpy_kj_per_mol": 284.8}
{"bond": "C-C", "radicals_formed": "[CH2]Br + [CH]1CO1", "bond_dissociation_enthalpy_kj_per_mol": 399.8}
{"bond": "C-H", "radicals_formed": "Br[CH]C1CO1 + [H]", "bond_dissociation_enthalpy_kj_per_mol": 407.6}
{"bond": "C-H", "radicals_formed": "BrC[C]1CO1 + [H]", "bond_dissociation_enthalpy_kj_per_mol": 420.3}
{"bond": "C-H", "radicals_formed": "BrCC1[CH]O1 + [H]", "bond_dissociation_enthalpy_kj_per_mol": 436.7}